# Computed binding of pairs of molecules (isolated molecules, best geometry found, against the relaxed molecules far apart, ±0.4 kJ/mol)

pair: interaction energy (kJ/mol)
- C=C=CN(C)C with hydrogen sulfide, S: -17.7
- CC(C)C#N with benzonitrile, N#Cc1ccccc1: -21.0
- C/C=C/O with fluorobenzene, Fc1ccccc1: -18.0